## Calculated geometry and vibrations (gas phase, Å, at the energy minimum)

### COC/N=C\Cc1ccccc1, C10H13NO

Frequencies (harmonic, cm-1): 21, 64, 73, 97, 124, 188, 206, 248, 349, 378, 406, 413, 472, 507, 605, 629, 675, 713, 761, 804, 863, 864, 925, 952, 975, 991, 996, 1007, 1019, 1051, 1055, 1098, 1116, 1164, 1173, 1186, 1199, 1211, 1226, 1233, 1312, 1316, 1334, 1364, 1407, 1419, 1476, 1483, 1489, 1498, 1515, 1530, 1532, 1633, 1652, 1707, 3014, 3032, 3043, 3083, 3084, 3085, 3141, 3144, 3167, 3180, 3191, 3199, 3207
Zero-point energy: 558 kJ/mol
Entropy at 298.15 K (vibrations below 60 cm^-1 counted as 60): 446.4 J/(mol K)
Rotational constants (GHz): 1.789, 0.590, 0.487

25
COC/N=C\Cc1ccccc1
C -1.55 -1.31 1.39
H -4.24 -1.14 -0.67
C -3.21 -1.11 -0.35
H 1.57 -1.15 0.09
H -2.44 -0.67 -2.30
H 0.58 0.60 2.45
O 1.95 0.92 -1.20
C -0.53 -1.04 0.48
H -1.30 -1.51 2.43
H 3.35 0.21 0.05
H 0.74 1.89 -2.50
H -0.08 -0.59 -1.57
H 1.09 -1.71 1.70
C 2.73 1.10 -0.05
N 1.94 1.32 1.16
C 1.21 2.08 -1.54
C 0.91 -0.96 0.93
H 0.45 2.31 -0.79
C -2.88 -1.35 0.98
C -0.87 -0.81 -0.86
H -3.66 -1.56 1.70
C -2.20 -0.84 -1.27
C 1.17 0.39 1.55
H 3.38 1.98 -0.18
H 1.88 2.94 -1.64

### CS(=O)(=O)C/C=N/CBr, C4H8BrNO2S

Frequencies (harmonic, cm-1): 30, 48, 86, 100, 192, 223, 272, 296, 312, 341, 385, 465, 513, 578, 653, 707, 778, 887, 940, 972, 976, 996, 1061, 1095, 1178, 1194, 1222, 1259, 1279, 1359, 1377, 1396, 1445, 1460, 1461, 1502, 1704, 3060, 3062, 3064, 3077, 3155, 3169, 3169, 3177
Zero-point energy: 333 kJ/mol
Entropy at 298.15 K (vibrations below 60 cm^-1 counted as 60): 434.7 J/(mol K)
Rotational constants (GHz): 2.257, 0.395, 0.366

17
CS(=O)(=O)C/C=N/CBr
O -0.05 1.46 -2.90
C -0.51 -1.03 0.06
H 0.16 -2.39 1.98
H 0.13 -1.89 -0.14
H 1.66 2.43 -0.83
C -0.95 -0.22 -1.12
S 0.43 0.72 -1.77
Br 1.04 -0.44 3.23
N -0.84 -0.67 1.23
C -0.32 -1.47 2.30
H -1.74 0.47 -0.85
H 1.05 1.32 0.43
H -0.05 2.52 -0.32
H -1.09 -1.66 3.04
H -1.25 -0.84 -1.96
O 1.53 -0.18 -1.90
C 0.80 1.86 -0.47